Calculated tautomeric equilibria (isolated molecules, 298.15 K, machine-learned potential, ±3 kJ/mol)

tautomer A: tautomer B | ΔH (A to B) (kJ/mol) | ΔG (A to B) (kJ/mol) | B at equilibrium (%)
COc1cccc(C(=O)CC(=O)O)c1: COc1cccc(C(=O)C=C(O)O)c1 | 18 | 22 | <1
COc1cccc(C(=O)CC(=O)O)c1: COc1cccc(C(O)=CC(=O)O)c1 | -8 | -5 | 89
CSc1cccc(C(=O)CNC(C)=O)c1: C=C(O)NC=C(O)c1cccc(SC)c1 | 142 | 145 | <1
CSc1cccc(C(=O)CNC(C)=O)c1: C=C(O)NCC(=O)c1cccc(SC)c1 | 105 | 109 | <1
CSc1cccc(C(=O)CNC(C)=O)c1: CSc1cccc(C(=O)CN=C(C)O)c1 | 57 | 65 | <1
CSc1cccc(C(=O)CNC(C)=O)c1: CSc1cccc(C(O)=CN=C(C)O)c1 | 73 | 76 | <1